Heats of reaction, calculated (isolated molecules, 298.15 K, machine-learned potential, ±5 kJ/mol):

reaction: type, heat of reaction (kJ/mol), ΔG (kJ/mol)
CC(C)(C)CS(=O)(=O)c1cccc(CN)c1C(=O)O + O=[NH+][O-] → CC(C)(C)CS(=O)(=O)c1cccc(CN)c1C(=O)[N+](=O)[O-] + O: reverse of the hydrolysis of the C(=O)-N bond, 23.5, 28.9
CC(C)(C)CS(=O)(=O)c1cc([N+](=O)[O-])cc(CN)c1C(=O)[N+](=O)[O-] + O → CC(C)(C)CS(=O)(=O)c1cccc(CN)c1C(=O)[N+](=O)[O-] + O[N+](=O)[O-]: reverse of the nitration of the aromatic ring with nitric acid, 114.2, 107.8
CC(C)(C)CS(=O)(=O)c1cccc(CN)c1C(N)=O + 2 O → CC(C)(C)CS(=O)(=O)c1cccc(CN)c1C(=O)[N+](=O)[O-] + 3 [H][H]: reverse of the reduction of the nitro group with hydrogen, 527.7, 514.1
CC(C)(C)CS(=O)(=O)c1c(Cl)ccc(CN)c1C(=O)[N+](=O)[O-] + Cl → CC(C)(C)CS(=O)(=O)c1cccc(CN)c1C(=O)[N+](=O)[O-] + ClCl: reverse of the chlorination of the aromatic ring, 102.1, 98.1
CC(C)(C)CS(=O)(=O)c1cc(Cl)cc(CN)c1C(=O)[N+](=O)[O-] + Cl → CC(C)(C)CS(=O)(=O)c1cccc(CN)c1C(=O)[N+](=O)[O-] + ClCl: reverse of the chlorination of the aromatic ring, 111.4, 109.7
CC(C)C + CCS(=O)(=O)c1cccc(CN)c1C(=O)[N+](=O)[O-] → CC(C)(C)CS(=O)(=O)c1cccc(CN)c1C(=O)[N+](=O)[O-] + C: reverse of the exchange of groups with methane, -16.4, -4.1
Cc1c(CN)cccc1S(=O)(=O)CC(C)(C)C + O=C[N+](=O)[O-] → CC(C)(C)CS(=O)(=O)c1cccc(CN)c1C(=O)[N+](=O)[O-] + C: reverse of the exchange of groups with methane, -52.9, -37.2
CC(C)(C)C(Cl)S(=O)(=O)c1cccc(CN)c1C(=O)[N+](=O)[O-] + Cl → CC(C)(C)CS(=O)(=O)c1cccc(CN)c1C(=O)[N+](=O)[O-] + ClCl: reverse of the chlorination of a saturated carbon, 99.4, 96.1
CC(C)(C)N(C(=O)Nc1nc2cc(Cl)ccc2s1)c1ccncn1 + Cl → CC(C)(C)N(C(=O)Nc1nc2ccccc2s1)c1ccncn1 + ClCl: reverse of the chlorination of the aromatic ring, 122.5, 119.4
CC(C)(CCl)N(C(=O)Nc1nc2ccccc2s1)c1ccncn1 + Cl → CC(C)(C)N(C(=O)Nc1nc2ccccc2s1)c1ccncn1 + ClCl: reverse of the chlorination of a saturated carbon, 117.8, 113.7
CC(C)(C)N(C(=O)Nc1nc2cc([N+](=O)[O-])ccc2s1)c1ccncn1 + O → CC(C)(C)N(C(=O)Nc1nc2ccccc2s1)c1ccncn1 + O[N+](=O)[O-]: reverse of the nitration of the aromatic ring with nitric acid, 130.1, 122.8
CC(C)(C)Nc1ccncn1 + O=C(O)Nc1nc2ccccc2s1 → CC(C)(C)N(C(=O)Nc1nc2ccccc2s1)c1ccncn1 + O: reverse of the hydrolysis of the C(=O)-N bond, 33.3, 47.4
CC(C)(C)N(C(=O)Nc1nc2ccc([N+](=O)[O-])cc2s1)c1ccncn1 + O → CC(C)(C)N(C(=O)Nc1nc2ccccc2s1)c1ccncn1 + O[N+](=O)[O-]: reverse of the nitration of the aromatic ring with nitric acid, 131.6, 124.3
CC(C)(C)N(C(=O)Nc1nc2ccccc2s1)c1cc(Cl)ncn1 + Cl → CC(C)(C)N(C(=O)Nc1nc2ccccc2s1)c1ccncn1 + ClCl: reverse of the chlorination of the aromatic ring, 126.5, 122.9
CC(C)(C)N(C(=O)O)c1ccncn1 + Nc1nc2ccccc2s1 → CC(C)(C)N(C(=O)Nc1nc2ccccc2s1)c1ccncn1 + O: reverse of the hydrolysis of the C(=O)-N bond, -6.0, 5.7
CC + CC(C)N(C(=O)Nc1nc2ccccc2s1)c1ccncn1 → CC(C)(C)N(C(=O)Nc1nc2ccccc2s1)c1ccncn1 + C: reverse of the exchange of groups with methane, -8.0, -0.4
CC(C)(CCl)N(N)c1nnnn1COC(=O)Oc1[nH]cnc1CO + Cl → CC(C)(C)N(N)c1nnnn1COC(=O)Oc1[nH]cnc1CO + ClCl: reverse of the chlorination of a saturated carbon, 110.2, 106.5
CC(C)(C)N(N)c1nnnn1COC(=O)Oc1[nH]c([N+](=O)[O-])nc1CO + O → CC(C)(C)N(N)c1nnnn1COC(=O)Oc1[nH]cnc1CO + O[N+](=O)[O-]: reverse of the nitration of the aromatic ring with nitric acid, 105.8, 99.7
CC + CC(C)N(N)c1nnnn1COC(=O)Oc1[nH]cnc1CO → CC(C)(C)N(N)c1nnnn1COC(=O)Oc1[nH]cnc1CO + C: reverse of the exchange of groups with methane, -16.7, -7.3
CC(C)(C)N(N)c1nnnn1C(Cl)OC(=O)Oc1[nH]cnc1CO + Cl → CC(C)(C)N(N)c1nnnn1COC(=O)Oc1[nH]cnc1CO + ClCl: reverse of the chlorination of a saturated carbon, 100.8, 99.5
CO + Cc1nc[nH]c1OC(=O)OCn1nnnc1N(N)C(C)(C)C → CC(C)(C)N(N)c1nnnn1COC(=O)Oc1[nH]cnc1CO + C: reverse of the exchange of groups with methane, -24.9, -10.6
CC(C)(C)N(N)c1nnnn1COC(=O)O + OCc1nc[nH]c1O → CC(C)(C)N(N)c1nnnn1COC(=O)Oc1[nH]cnc1CO + O: reverse of the hydrolysis of the C(=O)-O bond, 11.5, 26.7
CC(C)(C)N(N)c1nnnn1COC(=O)Oc1[nH]c(Cl)nc1CO + Cl → CC(C)(C)N(N)c1nnnn1COC(=O)Oc1[nH]cnc1CO + ClCl: reverse of the chlorination of the aromatic ring, 103.9, 105.7